**Calculated tautomers (gas phase, 298.15 K, from a machine-learned potential, ±0.7 kcal/mol)**

tautomer A: tautomer B | ΔH (A to B) (kcal/mol) | ΔG (A to B) (kcal/mol) | B at equilibrium (%)
- OC=C1CCC(c2ccc(F)cc2)C1: O=CC1CCC(c2ccc(F)cc2)C1 | -7.7 | -7.4 | >99
- CC(C)(C)CN=C(O)c1cccc(C(N)=O)c1: CC(C)(C)CNC(=O)c1cccc(C(N)=O)c1 | -13.3 | -13.0 | >99
- CC(C)(C)CNC(=O)c1cccc(C(=N)O)c1: CC(C)(C)CNC(=O)c1cccc(C(N)=O)c1 | -12.0 | -12.3 | >99
- CC(C)(C)CN=C(O)c1cccc(C(=N)O)c1: CC(C)(C)CNC(=O)c1cccc(C(N)=O)c1 | -24.9 | -25.0 | >99